Enthalpies of homolysis of CC(=O)Nc1cnccc1CO, computed (isolated molecules, 298.15 K, ±0.02 eV)

bond  radicals formed                                enthalpy of homolysis (eV)
C-H   CC(=O)Nc1cnc[c]c1CO + hydrogen atom, [H]       4.925
C-N   CC([NH])=O + OCc1[c]cncc1                      4.841
C-H   CC(=O)Nc1cn[c]cc1CO + hydrogen atom, [H]       4.689
O-H   CC(=O)Nc1cnccc1C[O] + hydrogen atom, [H]       4.631
C-H   CC(=O)Nc1[c]nccc1CO + hydrogen atom, [H]       4.617
C-C   CC(=O)Nc1[c]ccnc1 + [CH2]O                     4.397
C-H   [CH2]C(=O)Nc1cnccc1CO + hydrogen atom, [H]     4.261
N-H   CC(=O)[N]c1cnccc1CO + hydrogen atom, [H]       4.228
C-C   methyl radical, [CH3] + O=[C]Nc1cnccc1CO       3.855
C-H   CC(=O)Nc1cnccc1[CH]O + hydrogen atom, [H]      3.717
C-O   [CH2]c1ccncc1NC(C)=O + hydroxyl radical, [OH]  3.696
C-N   acetyl radical, C[C]=O + [NH]c1cnccc1CO        3.558